## Vibrations (computed, gas phase, harmonic)

### CCCOc1cocc1C(=O)c1ccnc(CN)c1, C14H16N2O3

Frequencies (harmonic, cm-1): 29, 34, 39, 49, 64, 80, 102, 148, 152, 165, 192, 196, 234, 246, 287, 309, 321, 341, 348, 387, 426, 449, 462, 532, 593, 609, 627, 668, 699, 716, 732, 753, 772, 795, 838, 844, 872, 887, 896, 908, 923, 934, 943, 976, 996, 1005, 1015, 1074, 1106, 1112, 1124, 1140, 1164, 1177, 1182, 1202, 1238, 1251, 1266, 1280, 1304, 1314, 1322, 1355, 1373, 1385, 1395, 1406, 1421, 1436, 1449, 1486, 1487, 1503, 1513, 1516, 1522, 1578, 1606, 1644, 1651, 1672, 1717, 3001, 3038, 3042, 3046, 3055, 3089, 3095, 3115, 3134, 3176, 3189, 3216, 3287, 3305, 3492, 3574
Zero-point energy: 746.6 kJ/mol
Entropy at 298.15 K (vibrations below 60 cm^-1 counted as 60): 577.1 J/(mol K)
Rotational constants (GHz): 0.465, 0.295, 0.222

### CCCOc1nc(C(C)=O)[nH]c1NNCCO, C10H18N4O3

Frequencies (harmonic, cm-1): 23, 32, 38, 52, 74, 86, 98, 123, 130, 136, 150, 185, 220, 223, 271, 299, 340, 350, 367, 381, 457, 477, 528, 544, 571, 586, 618, 635, 641, 664, 717, 726, 770, 777, 811, 861, 882, 927, 936, 958, 973, 990, 1017, 1022, 1046, 1086, 1111, 1117, 1123, 1133, 1143, 1188, 1220, 1249, 1268, 1291, 1308, 1309, 1338, 1384, 1386, 1392, 1397, 1409, 1423, 1440, 1458, 1469, 1476, 1477, 1483, 1488, 1498, 1508, 1511, 1513, 1520, 1529, 1548, 1642, 1730, 3006, 3035, 3040, 3042, 3055, 3068, 3074, 3083, 3090, 3114, 3124, 3128, 3130, 3171, 3475, 3528, 3644, 3719
Zero-point energy: 776.4 kJ/mol
Entropy at 298.15 K (vibrations below 60 cm^-1 counted as 60): 578.6 J/(mol K)
Rotational constants (GHz): 0.608, 0.329, 0.240

### CCCOc1ncc(C(=O)[C@H]2S[C@@H](CC)CC[C@H]2C)nn1, C15H23N3O2S

Frequencies (harmonic, cm-1): 21, 25, 32, 54, 67, 75, 87, 101, 110, 119, 149, 185, 201, 207, 216, 226, 231, 251, 262, 282, 329, 341, 344, 366, 398, 410, 433, 453, 471, 487, 550, 566, 610, 631, 672, 693, 716, 756, 780, 785, 816, 838, 847, 852, 873, 889, 918, 927, 951, 977, 989, 1000, 1002, 1026, 1038, 1061, 1064, 1072, 1089, 1097, 1126, 1127, 1134, 1149, 1170, 1186, 1209, 1227, 1246, 1263, 1267, 1292, 1307, 1308, 1325, 1344, 1357, 1363, 1368, 1376, 1382, 1388, 1392, 1401, 1411, 1418, 1422, 1424, 1472, 1480, 1491, 1492, 1496, 1502, 1507, 1508, 1513, 1516, 1516, 1522, 1561, 1605, 1746, 3006, 3018, 3029, 3033, 3037, 3040, 3042, 3042, 3047, 3052, 3067, 3073, 3078, 3079, 3094, 3107, 3114, 3118, 3122, 3127, 3127, 3142, 3201
Zero-point energy: 975.7 kJ/mol
Entropy at 298.15 K (vibrations below 60 cm^-1 counted as 60): 644.5 J/(mol K)
Rotational constants (GHz): 0.653, 0.116, 0.108

### CCCOc1nnc(/C=N\O)nc1Cl, C7H9ClN4O2

Frequencies (harmonic, cm-1): 29, 51, 70, 105, 118, 145, 158, 169, 210, 252, 303, 353, 358, 425, 445, 454, 509, 528, 574, 686, 696, 731, 754, 802, 807, 868, 895, 904, 925, 942, 980, 1000, 1087, 1133, 1149, 1170, 1180, 1267, 1280, 1314, 1353, 1376, 1393, 1413, 1423, 1474, 1487, 1505, 1516, 1517, 1528, 1538, 1594, 1630, 3044, 3049, 3060, 3091, 3116, 3122, 3132, 3212, 3521
Zero-point energy: 448.1 kJ/mol
Entropy at 298.15 K (vibrations below 60 cm^-1 counted as 60): 486.7 J/(mol K)
Rotational constants (GHz): 1.303, 0.318, 0.262

### CCCOc1nnc(CC)nc1CC(=O)[C@H]1CC[C@@H](C(N)=O)C1, C16H24N4O3

Frequencies (harmonic, cm-1): 11, 24, 32, 43, 46, 56, 57, 61, 78, 98, 103, 124, 154, 164, 177, 181, 196, 217, 234, 238, 268, 271, 296, 298, 336, 346, 373, 408, 448, 458, 524, 533, 560, 576, 585, 608, 633, 644, 660, 692, 736, 761, 768, 792, 810, 819, 836, 861, 893, 901, 920, 925, 929, 962, 968, 979, 991, 1015, 1034, 1042, 1060, 1073, 1088, 1092, 1096, 1100, 1116, 1139, 1159, 1167, 1191, 1197, 1228, 1233, 1253, 1276, 1277, 1280, 1295, 1312, 1322, 1325, 1331, 1333, 1340, 1346, 1354, 1363, 1390, 1406, 1412, 1419, 1426, 1441, 1448, 1473, 1488, 1488, 1498, 1503, 1506, 1510, 1512, 1514, 1518, 1527, 1592, 1619, 1627, 1761, 1778, 3029, 3037, 3042, 3046, 3047, 3053, 3053, 3053, 3058, 3061, 3062, 3091, 3101, 3106, 3110, 3113, 3115, 3123, 3124, 3126, 3129, 3134, 3610, 3754
Zero-point energy: 1041.5 kJ/mol
Entropy at 298.15 K (vibrations below 60 cm^-1 counted as 60): 696.5 J/(mol K)
Rotational constants (GHz): 0.427, 0.143, 0.114

### CCCOc1nnc2snnc2n1, C6H7N5OS

Frequencies (harmonic, cm-1): 36, 63, 105, 127, 175, 206, 210, 292, 336, 342, 420, 460, 509, 525, 537, 544, 606, 737, 739, 748, 794, 818, 882, 904, 926, 979, 1025, 1095, 1124, 1137, 1168, 1182, 1270, 1283, 1314, 1341, 1348, 1384, 1418, 1424, 1480, 1488, 1505, 1515, 1518, 1545, 1576, 3043, 3047, 3054, 3089, 3110, 3120, 3134
Zero-point energy: 375.4 kJ/mol
Entropy at 298.15 K (vibrations below 60 cm^-1 counted as 60): 442.1 J/(mol K)
Rotational constants (GHz): 2.357, 0.342, 0.306